**Conformers, computed (gas phase, atoms numbered as in the SMILES, hydrogens last, from a machine-learned potential, ±0.1 kcal/mol)**

**CS(=O)(=O)CC(=O)/C=C\F**

{"conformer": "1", "shape": "C1-S2-C5-C6 69°; S2-C5-C6-O7 -88°; C5-C6-C8-C9 1°", "delta_e_kcal_per_mol": 0.00}
{"conformer": "2", "shape": "C1-S2-C5-C6 64°; S2-C5-C6-O7 -95°; C5-C6-C8-C9 167°", "delta_e_kcal_per_mol": 1.26}
{"conformer": "3", "shape": "C1-S2-C5-C6 -177°; S2-C5-C6-O7 103°; C5-C6-C8-C9 -18°", "delta_e_kcal_per_mol": 2.94}

**CS(=O)(=O)CC(=O)/C=C/c1cccs1**

{"conformer": "1", "shape": "C1-S2-C5-C6 -61°; S2-C5-C6-O7 88°; C5-C6-C8-C9 11°; C8-C9-C10-C11 -178°", "delta_e_kcal_per_mol": 0.00}
{"conformer": "2", "shape": "C1-S2-C5-C6 -65°; S2-C5-C6-O7 94°; C5-C6-C8-C9 -174°; C8-C9-C10-C11 -178°", "delta_e_kcal_per_mol": 0.19}
{"conformer": "3", "shape": "C1-S2-C5-C6 -63°; S2-C5-C6-O7 98°; C5-C6-C8-C9 -174°; C8-C9-C10-C11 5°", "delta_e_kcal_per_mol": 1.14}
{"conformer": "4", "shape": "C1-S2-C5-C6 62°; S2-C5-C6-O7 -87°; C5-C6-C8-C9 -10°; C8-C9-C10-C11 1°", "delta_e_kcal_per_mol": 1.17}

**C[S@@](=O)/C=C/C(=O)CCC#N**

{"conformer": "1", "shape": "C1-S2-C4-C5 -119°; C4-C5-C6-O7 1°; C5-C6-C8-C9 -180°; C6-C8-C9-C10 180°", "delta_e_kcal_per_mol": 0.00}
{"conformer": "2", "shape": "C1-S2-C4-C5 -120°; C4-C5-C6-O7 4°; C5-C6-C8-C9 172°; C6-C8-C9-C10 -71°", "delta_e_kcal_per_mol": 0.51}
{"conformer": "3", "shape": "C1-S2-C4-C5 -121°; C4-C5-C6-O7 -6°; C5-C6-C8-C9 -173°; C6-C8-C9-C10 70°", "delta_e_kcal_per_mol": 0.74}

**C[S@@](=O)/C=C\C(=O)CCC#N**

{"conformer": "1", "shape": "C1-S2-C4-C5 91°; C4-C5-C6-O7 -17°; C5-C6-C8-C9 -179°; C6-C8-C9-C10 -180°", "delta_e_kcal_per_mol": 0.00}
{"conformer": "2", "shape": "C1-S2-C4-C5 88°; C4-C5-C6-O7 -12°; C5-C6-C8-C9 171°; C6-C8-C9-C10 -69°", "delta_e_kcal_per_mol": 0.30}
{"conformer": "3", "shape": "C1-S2-C4-C5 89°; C4-C5-C6-O7 -14°; C5-C6-C8-C9 -171°; C6-C8-C9-C10 71°", "delta_e_kcal_per_mol": 1.02}

**C[S@@](=O)/C=C\C(=O)CCCl**

{"conformer": "1", "shape": "C1-S2-C4-C5 90°; C4-C5-C6-O7 -16°; C5-C6-C8-C9 -180°; C6-C8-C9-Cl10 -180°", "delta_e_kcal_per_mol": 0.00}
{"conformer": "2", "shape": "C1-S2-C4-C5 88°; C4-C5-C6-O7 -13°; C5-C6-C8-C9 160°; C6-C8-C9-Cl10 -72°", "delta_e_kcal_per_mol": 0.13}
{"conformer": "3", "shape": "C1-S2-C4-C5 90°; C4-C5-C6-O7 -16°; C5-C6-C8-C9 116°; C6-C8-C9-Cl10 -65°", "delta_e_kcal_per_mol": 0.49}
{"conformer": "4", "shape": "C1-S2-C4-C5 -95°; C4-C5-C6-O7 87°; C5-C6-C8-C9 160°; C6-C8-C9-Cl10 176°", "delta_e_kcal_per_mol": 1.55}
{"conformer": "5", "shape": "C1-S2-C4-C5 90°; C4-C5-C6-O7 -15°; C5-C6-C8-C9 -87°; C6-C8-C9-Cl10 179°", "delta_e_kcal_per_mol": 1.64}

**C[S@@](=O)/C=C\C(=O)CCF**

{"conformer": "1", "shape": "C1-S2-C4-C5 90°; C4-C5-C6-O7 -16°; C5-C6-C8-C9 -180°; C6-C8-C9-F10 -180°", "delta_e_kcal_per_mol": 0.00}
{"conformer": "2", "shape": "C1-S2-C4-C5 91°; C4-C5-C6-O7 -18°; C5-C6-C8-C9 92°; C6-C8-C9-F10 -64°", "delta_e_kcal_per_mol": 0.37}
{"conformer": "3", "shape": "C1-S2-C4-C5 89°; C4-C5-C6-O7 -15°; C5-C6-C8-C9 -128°; C6-C8-C9-F10 67°", "delta_e_kcal_per_mol": 0.81}
{"conformer": "4", "shape": "C1-S2-C4-C5 -92°; C4-C5-C6-O7 84°; C5-C6-C8-C9 9°; C6-C8-C9-F10 -66°", "delta_e_kcal_per_mol": 1.88}
{"conformer": "5", "shape": "C1-S2-C4-C5 -95°; C4-C5-C6-O7 89°; C5-C6-C8-C9 -100°; C6-C8-C9-F10 62°", "delta_e_kcal_per_mol": 2.09}